Calculated bond dissociation enthalpies of C#CCN=CCC(C)(C)C (isolated molecules, 298.15 K, ±0.5 kcal/mol):

bond: radicals formed; bond dissociation enthalpy (kcal/mol)
C-N: C#C[CH2] + CC(C)(C)CC=[N]; 61.2
C-C: C#CCN=C[CH2] + tert-butyl radical (C[C](C)C); 76.1
C-H: C#C[CH]N=CCC(C)(C)C + hydrogen atom ([H]); 79.8
C-C: C#CCN=CC[C](C)C + methyl radical ([CH3]); 87.0
C-H: C#CCN=C[CH]C(C)(C)C + hydrogen atom ([H]); 89.2
C-C: [CH]=NCC#C + [CH2]C(C)(C)C; 91.3
C-H: C#CCN=[C]CC(C)(C)C + hydrogen atom ([H]); 96.7
C-H: C#CCN=CCC([CH2])(C)C + hydrogen atom ([H]); 102.1
C-C: [C]#C + [CH2]N=CCC(C)(C)C; 110.9
C-H: [C]#CCN=CCC(C)(C)C + hydrogen atom ([H]); 133.2